Enthalpies of isomers, calculated (gas phase, 298.15 K, ±1 kJ/mol)

C11H13N5O3S

isomer	enthalpy above the lowest of these (kJ/mol)
N/C=C/c1nc(S(N)(=O)=O)n([C@H](O)c2ccccc2)n1	11.3
N/C=C\c1nc(S(N)(=O)=O)n([C@H](O)c2ccccc2)n1	0.0

C11H22NOP

isomer	enthalpy above the lowest of these (kJ/mol)
CO[C@]12CCNC[C@@H]1CC[C@@H]2P(C)C	12.2
CO[C@]12CCNC[C@H]1CC[C@H]2P(C)C	0.0
CO[C@]12CCNC[C@H]1CC[C@@H]2P(C)C	6.2
CO[C@]12CCNC[C@@H]1CC[C@H]2P(C)C	7.7

C6H12BClO2

isomer	enthalpy above the lowest of these (kJ/mol)
OB(O)[C@@H]1CC[C@@H](Cl)CC1	0.0
OB(O)[C@@H]1CC[C@H](Cl)CC1	1.3